# Calculated bond dissociation enthalpy by substituent (isolated molecules, 298.15 K, ±2 kJ/mol)

{"substituent": "benzyl", "molecule": "SCCCCCCc1ccccc1", "product": "SCC[CH]CCCc1ccccc1 + [H]", "bond_dissociation_enthalpy_kj_per_mol": 412.6}
{"substituent": "methylsulfonyl", "molecule": "CS(=O)(=O)CCCCCS", "product": "CS(=O)(=O)CC[CH]CCS + [H]", "bond_dissociation_enthalpy_kj_per_mol": 413.6}
{"substituent": "vinyl", "molecule": "C=CCCCCCS", "product": "C=CCC[CH]CCS + [H]", "bond_dissociation_enthalpy_kj_per_mol": 413.6}
{"substituent": "phenyl", "molecule": "SCCCCCc1ccccc1", "product": "SCC[CH]CCc1ccccc1 + [H]", "bond_dissociation_enthalpy_kj_per_mol": 414.2}
{"substituent": "fluoro", "molecule": "FCCCCCS", "product": "FCC[CH]CCS + [H]", "bond_dissociation_enthalpy_kj_per_mol": 416.6}

{"substituent": "formyl", "molecule": "CCCOC(=O)C(O)C=O", "product": "CCCOC(=O)[CH]C=O + [OH]", "bond_dissociation_enthalpy_kj_per_mol": 358.5}
{"substituent": "carboxy", "molecule": "CCCOC(=O)C(O)C(=O)O", "product": "CCCOC(=O)[CH]C(=O)O + [OH]", "bond_dissociation_enthalpy_kj_per_mol": 365.2}
{"substituent": "cyclopropyl", "molecule": "CCCOC(=O)C(O)C1CC1", "product": "CCCOC(=O)[CH]C1CC1 + [OH]", "bond_dissociation_enthalpy_kj_per_mol": 367.5}
{"substituent": "methoxycarbonyl", "molecule": "CCCOC(=O)C(O)C(=O)OC", "product": "CCCOC(=O)[CH]C(=O)OC + [OH]", "bond_dissociation_enthalpy_kj_per_mol": 375.4}
{"substituent": "acetoxy", "molecule": "CCCOC(=O)C(O)OC(C)=O", "product": "CCCOC(=O)[CH]OC(C)=O + [OH]", "bond_dissociation_enthalpy_kj_per_mol": 390.9}

{"substituent": "methylthio", "molecule": "CSCCCCCc1ccccc1", "product": "[CH2]CSC + [CH2]CCc1ccccc1", "bond_dissociation_enthalpy_kj_per_mol": 369.0}
{"substituent": "methylsulfonyl", "molecule": "CS(=O)(=O)CCCCCc1ccccc1", "product": "[CH2]CS(C)(=O)=O + [CH2]CCc1ccccc1", "bond_dissociation_enthalpy_kj_per_mol": 371.9}
{"substituent": "acetyl", "molecule": "CC(=O)CCCCCc1ccccc1", "product": "[CH2]CC(C)=O + [CH2]CCc1ccccc1", "bond_dissociation_enthalpy_kj_per_mol": 373.3}
{"substituent": "vinyl", "molecule": "C=CCCCCCc1ccccc1", "product": "[CH2]CC=C + [CH2]CCc1ccccc1", "bond_dissociation_enthalpy_kj_per_mol": 373.6}
{"substituent": "phenyl", "molecule": "c1ccc(CCCCCc2ccccc2)cc1", "product": "[CH2]Cc1ccccc1 + [CH2]CCc1ccccc1", "bond_dissociation_enthalpy_kj_per_mol": 376.3}